# Geometry (computed, isolated molecules, Å, at the energy minimum)

## COC(=O)c1nc2nc(S(=O)(=O)c3cnccn3)c(C)cc2[nH]1, C13H11N5O4S

Rotational constants (GHz): 0.388, 0.146, 0.113

34
COC(=O)c1nc2nc(S(=O)(=O)c3cnccn3)c(C)cc2[nH]1 C13H11N5O4S
C 0.6905 -1.6741 -3.8245
C -2.4047 3.2776 0.6247
C 0.2812 0.3460 3.2773
C -0.8511 0.7554 -1.6942
C 0.2103 -1.7992 3.9258
N 2.2642 -0.5997 4.1588
C 0.2813 -0.8441 -2.6691
O -1.8719 1.8415 3.2072
H 2.1589 1.3728 3.5130
H 1.1313 -3.9647 -5.0056
H 2.7181 -4.1099 -4.1970
O 0.3308 2.8847 2.7429
H -0.3467 -2.7176 4.0488
N -0.4404 -0.7586 3.4155
N -0.6355 0.1473 -2.8980
N 0.6800 -0.9316 -1.4268
H -1.0411 0.3396 -3.7978
O 1.5807 -2.5980 -3.5095
C -0.7241 1.3679 0.8929
N 0.0518 0.3728 0.5069
C 1.5531 -1.7172 4.2915
O 0.2258 -1.4862 -4.9255
H -1.7831 3.9688 1.1920
C 1.9874 -3.4258 -4.6096
H 2.4250 -2.8158 -5.3947
H -2.8711 3.8225 -0.1931
H -3.1772 2.9130 1.2980
C -0.0204 0.0674 -0.7889
S -0.5669 1.7713 2.6282
C -1.5891 2.1406 0.0781
H 2.0644 -2.5770 4.7032
C -1.6459 1.8133 -1.2682
H -2.2829 2.3697 -1.9421
C 1.6173 0.4470 3.6399

## COC(=O)c1nc[nH]n1, C4H5N3O2

Rotational constants (GHz): 4.824, 1.095, 0.897

14
COC(=O)c1nc[nH]n1 C4H5N3O2
N 0.7401 0.5383 -1.3326
C -0.3833 -0.2805 0.7715
N -0.5447 -0.5503 -2.7148
C -0.2150 -0.2016 -0.7024
H 1.0369 0.6874 -3.4443
H 0.5475 -0.5659 3.1902
H 1.1885 1.1023 3.1906
C 0.4996 0.2921 -2.6005
C 0.4048 0.4484 2.8274
O -1.2186 -0.9508 1.3180
N -1.0203 -0.8810 -1.5044
O 0.5111 0.4846 1.4002
H -0.9739 -0.9275 -3.5404
H -0.5727 0.8045 3.1416

## COC(=O)c1ncc(C(C)C)c2nnc(N[C@@H]3CCCNC3)cc12, C17H23N5O2

Rotational constants (GHz): 0.308, 0.148, 0.106

47
COC(=O)c1ncc(C(C)C)c2nnc(N[C@@H]3CCCNC3)cc12 C17H23N5O2
C 0.0553 0.1635 -0.4216
H -2.4531 1.8019 4.2251
H -1.4981 4.5061 2.0276
C -4.5435 2.3298 1.4970
C -1.2066 3.5878 1.5344
H 2.5262 -5.2425 -1.0212
C -0.7934 -0.9258 -0.3258
N -1.9627 -0.8873 0.3824
H 3.5337 4.0856 -1.7196
H 2.3010 -3.5423 -3.5348
C -0.3395 1.3430 0.2199
H -4.2178 1.7849 4.1792
C 2.8784 -4.4337 -1.6811
C 1.7362 -2.7786 -0.3647
H 4.1913 4.6927 -0.1733
C -1.5675 1.3197 0.9241
C 3.7068 3.8608 -0.6704
N -2.3360 0.1958 0.9832
C 0.5439 -3.7783 -2.3129
O 2.4605 3.6864 0.0117
C -2.0233 2.4844 1.6033
O 2.0613 1.9753 -1.3758
H 0.0910 -4.5571 -1.6886
C 1.8942 -4.2673 -2.8277
H -1.2025 -2.8521 -0.6337
N 2.9992 -3.1671 -0.9701
H 1.0883 -1.7218 -2.1075
C 0.7103 -2.5235 -1.4684
H 0.9764 0.1245 -0.9772
H 1.3249 -3.5554 0.3012
H 3.8599 -4.7160 -2.0595
C -3.3156 2.5588 2.3789
H -4.5722 1.3031 1.1402
H -4.5392 2.9981 0.6361
H -5.4490 2.5236 2.0724
H -0.1433 -3.5804 -3.1357
H 1.8849 -1.8757 0.2276
H 1.7725 -5.2140 -3.3548
C 1.7142 2.6932 -0.4659
C 0.4036 2.5688 0.2521
N -0.0180 3.6350 0.8860
H -3.3008 0.5825 3.2629
C -3.3176 1.6203 3.5866
H 3.7193 -3.2255 -0.2645
N -0.5762 -2.1244 -0.9401
H 4.3099 2.9598 -0.5944
H -3.3673 3.5835 2.7572